Bond dissociation enthalpy by substituent, computed (gas phase, 298.15 K, ±0.6 kcal/mol)

substituent: molecule | product | bond dissociation enthalpy (kcal/mol)
dimethylamino: C#Cc1nc2ccc(N(C)C)cc2[nH]1 | C#CC1=Nc2ccc(N(C)C)cc2[N]1 + [H] | 89.1
phenyl: C#Cc1nc2ccc(-c3ccccc3)cc2[nH]1 | C#CC1=Nc2ccc(-c3ccccc3)cc2[N]1 + [H] | 97.4
benzyl: C#Cc1nc2ccc(Cc3ccccc3)cc2[nH]1 | C#CC1=Nc2ccc(Cc3ccccc3)cc2[N]1 + [H] | 98.4
aminomethyl: C#Cc1nc2ccc(CN)cc2[nH]1 | C#CC1=Nc2ccc(CN)cc2[N]1 + [H] | 98.7
hydroxymethyl: C#Cc1nc2ccc(CO)cc2[nH]1 | C#CC1=Nc2ccc(CO)cc2[N]1 + [H] | 98.9